## Bond dissociation enthalpy by substituent (calculated, gas phase, 298.15 K, machine-learned potential, ±1.8 kJ/mol)

| substituent | molecule | product | bond dissociation enthalpy (kJ/mol) |
| --- | --- | --- | --- |
| methyl | CCS(=O)(=O)O | CC[S](=O)=O + [OH] | 377 |
| carboxymethyl | O=C(O)CCS(=O)(=O)O | O=C(O)CC[S](=O)=O + [OH] | 388 |
| methylthio | CSCS(=O)(=O)O | CSC[S](=O)=O + [OH] | 377 |
| methoxymethyl | COCCS(=O)(=O)O | COCC[S](=O)=O + [OH] | 388 |
| acetyl | CC(=O)CS(=O)(=O)O | CC(=O)C[S](=O)=O + [OH] | 390 |
| chloromethyl | O=S(=O)(O)CCCl | O=[S](=O)CCCl + [OH] | 379 |
| ethyl | CCCS(=O)(=O)O | CCC[S](=O)=O + [OH] | 376 |
| 2-thienyl | O=S(=O)(O)Cc1cccs1 | O=[S](=O)Cc1cccs1 + [OH] | 376 |
| fluoro | O=S(=O)(O)CF | O=[S](=O)CF + [OH] | 380 |
| dimethylamino | CN(C)CS(=O)(=O)O | CN(C)C[S](=O)=O + [OH] | 338 |
| acetoxy | CC(=O)OCS(=O)(=O)O | CC(=O)OC[S](=O)=O + [OH] | 383 |
| 4-chlorophenyl | O=S(=O)(O)Cc1ccc(Cl)cc1 | O=[S](=O)Cc1ccc(Cl)cc1 + [OH] | 377 |
| fluoromethyl | O=S(=O)(O)CCF | O=[S](=O)CCF + [OH] | 381 |
| 2-hydroxyethyl | O=S(=O)(O)CCCO | O=[S](=O)CCCO + [OH] | 392 |
| 2-oxopropyl | CC(=O)CCS(=O)(=O)O | CC(=O)CC[S](=O)=O + [OH] | 388 |
| hydroxymethyl | O=S(=O)(O)CCO | O=[S](=O)CCO + [OH] | 382 |
| dihydroxyboryl | O=S(=O)(O)CB(O)O | O=[S](=O)CB(O)O + [OH] | 379 |
| propargyl | C#CCCS(=O)(=O)O | C#CCC[S](=O)=O + [OH] | 382 |
| 4-fluorophenyl | O=S(=O)(O)Cc1ccc(F)cc1 | O=[S](=O)Cc1ccc(F)cc1 + [OH] | 377 |
| propynyl | CC#CCS(=O)(=O)O | CC#CC[S](=O)=O + [OH] | 377 |
| 4-cyanophenyl | N#Cc1ccc(CS(=O)(=O)O)cc1 | N#Cc1ccc(C[S](=O)=O)cc1 + [OH] | 377 |
| methylsulfonyl | CS(=O)(=O)CS(=O)(=O)O | CS(=O)(=O)C[S](=O)=O + [OH] | 399 |
| mercapto | O=S(=O)(O)CS | O=[S](=O)CS + [OH] | 380 |
| carbamoyl | NC(=O)CS(=O)(=O)O | NC(=O)C[S](=O)=O + [OH] | 390 |
| trifluoromethoxy | O=S(=O)(O)COC(F)(F)F | O=[S](=O)COC(F)(F)F + [OH] | 376 |
| nitro | O=[N+]([O-])CS(=O)(=O)O | O=[N+]([O-])C[S](=O)=O + [OH] | 388 |
| methoxy | COCS(=O)(=O)O | COC[S](=O)=O + [OH] | 371 |
| 2-furyl | O=S(=O)(O)Cc1ccco1 | O=[S](=O)Cc1ccco1 + [OH] | 375 |
| H | CS(=O)(=O)O | C[S](=O)=O + [OH] | 378 |
| 4-methoxyphenyl | COc1ccc(CS(=O)(=O)O)cc1 | COc1ccc(C[S](=O)=O)cc1 + [OH] | 377 |
| trimethylsilyl | C[Si](C)(C)CS(=O)(=O)O | C[Si](C)(C)C[S](=O)=O + [OH] | 373 |
| benzyl | O=S(=O)(O)CCc1ccccc1 | O=[S](=O)CCc1ccccc1 + [OH] | 381 |
| isopropenyl | C=C(C)CS(=O)(=O)O | C=C(C)C[S](=O)=O + [OH] | 377 |
| vinyl | C=CCS(=O)(=O)O | C=CC[S](=O)=O + [OH] | 377 |
| aminomethyl | NCCS(=O)(=O)O | NCC[S](=O)=O + [OH] | 397 |
| cyclopropyl | O=S(=O)(O)CC1CC1 | O=[S](=O)CC1CC1 + [OH] | 377 |
| dimethylphosphino | CP(C)CS(=O)(=O)O | CP(C)C[S](=O)=O + [OH] | 368 |
| amino | NCS(=O)(=O)O | NC[S](=O)=O + [OH] | 366 |
| isopropyl | CC(C)CS(=O)(=O)O | CC(C)C[S](=O)=O + [OH] | 373 |
| ethynyl | C#CCS(=O)(=O)O | C#CC[S](=O)=O + [OH] | 379 |